# Bonds broken and formed, calculated (isolated molecules, 298.15 K, bond dissociation enthalpies in kJ/mol, ±2 kJ/mol)

COC(=O)C(N)C(=O)OCCN + F (hydrogen fluoride) -> COC(=O)C(N)C(=O)OCF + CN (methylamine)
Broken: C-C in COC(=O)C(N)C(=O)OCCN 348, F-H in F (hydrogen fluoride) 570
Formed: C-F in COC(=O)C(N)C(=O)OCF 481, C-H in CN (methylamine) 388
ΔH = 918 - 869 = 49 kJ/mol

O=C(CF)CC(F)(F)F + CCl (chloromethane) -> CC(=O)CC(F)(F)F + FCCl
Broken: C-C in O=C(CF)CC(F)(F)F 348, C-Cl in CCl (chloromethane) 350
Formed: C-C in CC(=O)CC(F)(F)F 357, C-Cl in FCCl 355
ΔH = 698 - 712 = -14 kJ/mol